Computed positions (Å) and forces (eV/Å, ±0.009), distorted molecules. Atoms in the order of the SMILES, hydrogens last

N[C@@H](CO)C[C@H]1CO1:

Energy above the relaxed shape: 5.26 eV

N1: at (-0.02, -0.36, 1.68); force (-4.21, 0.79, -0.61)
C2: at (0.68, -0.31, 0.42); force (5.22, 1.18, -0.71)
C3: at (1.62, -1.67, 0.40); force (-6.43, -0.57, -3.26)
O4: at (2.23, -2.07, 1.49); force (-1.54, 2.77, 6.07)
C5: at (0.03, 0.09, -0.94); force (-12.62, -3.80, 15.05)
C6: at (-0.76, 1.40, -0.68); force (12.04, -1.76, -6.45)
C7: at (-1.88, 1.67, -1.47); force (-2.89, 1.81, -1.71)
O8: at (-1.72, 1.57, 0.02); force (-9.49, -0.03, 5.40)
H9: at (-0.91, -0.90, 1.45); force (1.42, 0.04, 0.70)
H10: at (-0.56, 0.56, 1.87); force (1.83, -1.52, -0.25)
H11: at (1.41, 0.53, 0.50); force (-0.06, -0.47, 0.56)
H12: at (2.21, -1.74, -0.48); force (1.03, 0.44, -0.81)
H13: at (0.72, -2.45, 0.14); force (1.52, 1.13, 0.29)
H14: at (1.55, -1.51, 2.30); force (2.79, -2.37, -3.06)
H15: at (-0.75, -0.80, -0.97); force (1.06, 1.62, -0.96)
H16: at (0.54, 0.11, -1.64); force (8.98, 0.55, -11.74)
H17: at (0.03, 2.14, -0.61); force (0.44, 0.84, -0.04)
H18: at (-2.39, 0.81, -2.04); force (0.59, 1.55, 1.37)
H19: at (-2.12, 2.77, -1.72); force (0.33, -2.19, 0.14)

C#C[SiH2]CC(C)C:

Energy above the relaxed shape: 4.70 eV

C1: at (2.24, 2.64, 0.92); force (-2.46, -5.68, 0.38)
C2: at (1.89, 1.35, 1.01); force (2.95, 10.55, -0.51)
Si3: at (1.97, -0.37, 0.86); force (-6.69, -0.05, 2.57)
C4: at (0.58, -0.76, -0.31); force (4.50, -3.45, -5.37)
C5: at (-0.66, -0.18, -0.56); force (-2.47, 7.91, 6.73)
C6: at (-1.42, -0.27, 0.94); force (-1.77, 2.57, -2.38)
C7: at (-1.53, -0.47, -1.67); force (-6.81, -1.60, 7.18)
H8: at (2.24, 3.76, 0.86); force (0.10, -1.89, 0.17)
H9: at (3.06, -0.87, 0.42); force (4.90, -2.17, -1.74)
H10: at (1.49, -0.81, 2.25); force (0.69, -0.18, -0.73)
H11: at (0.44, -1.83, -0.43); force (0.06, -1.08, 0.89)
H12: at (0.97, -0.71, -1.48); force (0.56, 0.21, 2.36)
H13: at (-0.38, 1.03, -0.54); force (-1.03, -2.45, -0.54)
H14: at (-2.42, 0.32, 0.88); force (1.53, -1.32, 0.01)
H15: at (-0.91, 0.18, 1.80); force (0.52, -0.23, -0.58)
H16: at (-1.59, -1.30, 1.08); force (-0.49, -1.40, 0.55)
H17: at (-1.79, -1.52, -1.63); force (-0.35, -0.40, -0.53)
H18: at (-1.19, -0.17, -2.46); force (4.19, 2.52, -8.95)
H19: at (-2.54, 0.21, -1.63); force (2.08, -1.84, 0.47)

CCC(=O)Cc1ccc(F)cc1:

Energy above the relaxed shape: 9.72 eV

C1: at (-1.18, 3.12, 0.39); force (-1.62, 4.83, -5.87)
C2: at (-0.61, 2.12, -0.69); force (-7.17, -21.08, 40.75)
C3: at (-1.53, 0.93, -0.68); force (14.26, 0.58, -6.57)
O4: at (-2.52, 0.73, -0.28); force (-12.53, -1.26, 5.60)
C5: at (-0.73, -0.18, -1.39); force (-3.79, -5.21, -0.02)
C6: at (0.16, -1.13, -0.55); force (-5.97, 2.18, 3.23)
C7: at (1.45, -0.98, -0.64); force (3.45, -1.14, -1.43)
C8: at (2.28, -1.67, 0.21); force (3.14, -1.31, 1.27)
C9: at (1.79, -2.42, 1.25); force (-0.77, 0.45, 1.55)
F10: at (2.60, -3.03, 2.19); force (-0.37, 0.46, -1.32)
C11: at (0.42, -2.40, 1.57); force (-1.69, -0.20, 0.05)
C12: at (-0.46, -1.69, 0.74); force (4.97, -0.21, -3.51)
H13: at (-0.64, 4.16, 0.57); force (-0.61, -2.24, -0.87)
H14: at (-2.30, 3.49, -0.14); force (2.97, -0.89, 1.73)
H15: at (-1.41, 2.82, 1.31); force (-0.85, -2.07, 3.54)
H16: at (0.49, 1.78, -0.16); force (-2.87, 0.33, -1.81)
H17: at (-0.45, 2.50, -1.27); force (9.04, 22.62, -36.00)
H18: at (-0.27, 0.06, -2.27); force (1.98, 1.58, -2.04)
H19: at (-1.58, -0.87, -1.91); force (1.38, 1.20, 1.49)
H20: at (1.92, -0.64, -1.56); force (-0.17, 0.69, 0.15)
H21: at (3.40, -1.68, 0.09); force (-1.26, 0.17, 0.01)
H22: at (-0.04, -2.98, 2.41); force (0.92, 0.63, -0.68)
H23: at (-1.48, -1.72, 0.70); force (-2.45, -0.10, 0.74)

C=C(C)[C@H]1CC[C@H](C(C)C)CC1:

Energy above the relaxed shape: 2.24 eV

C1: at (-3.60, -0.32, 2.22); force (2.50, -0.71, -2.62)
C2: at (-2.50, 0.43, 1.85); force (-3.30, -1.16, 1.58)
C3: at (-2.28, 1.80, 2.43); force (-0.10, -1.39, 3.30)
C4: at (-1.51, -0.09, 0.92); force (0.58, -0.96, -0.87)
C5: at (-1.42, 0.76, -0.34); force (5.16, -0.24, 1.62)
C6: at (-0.34, 0.20, -1.28); force (-3.91, -1.19, -4.46)
C7: at (0.96, -0.02, -0.71); force (3.40, -1.17, -1.05)
C8: at (2.02, -0.71, -1.73); force (-0.87, -2.00, 1.37)
C9: at (3.44, -0.94, -1.06); force (-1.64, 0.52, -2.18)
C10: at (2.13, 0.04, -3.00); force (-0.23, 4.69, 1.42)
C11: at (0.89, -0.82, 0.50); force (-0.32, -3.89, 4.16)
C12: at (-0.13, -0.29, 1.58); force (-0.14, -1.90, -1.15)
H13: at (-3.78, -1.35, 1.75); force (0.33, 1.84, 0.99)
H14: at (-4.34, 0.12, 2.82); force (-1.04, 0.33, 0.97)
H15: at (-1.37, 1.71, 3.11); force (-0.77, 0.62, -1.19)
H16: at (-2.20, 2.52, 1.68); force (0.34, 1.14, -0.65)
H17: at (-3.10, 2.04, 3.19); force (0.77, -0.14, -1.28)
H18: at (-1.88, -1.06, 0.54); force (0.23, -0.02, 0.38)
H19: at (-2.31, 0.86, -0.78); force (-3.38, 0.49, -1.77)
H20: at (-0.98, 1.72, -0.07); force (-0.50, 0.67, 0.21)
H21: at (-0.80, -0.83, -1.72); force (1.14, 1.78, 0.98)
H22: at (-0.27, 0.83, -2.27); force (-0.19, -0.80, 1.99)
H23: at (1.41, 0.93, -0.47); force (0.31, 0.72, 0.18)
H24: at (1.62, -1.77, -2.02); force (0.40, 1.54, 0.83)
H25: at (4.04, -1.39, -1.87); force (0.10, 0.28, 0.63)
H26: at (3.86, 0.01, -0.72); force (0.16, 0.01, -0.01)
H27: at (3.33, -1.62, -0.25); force (0.19, -0.63, 0.77)
H28: at (1.22, 0.17, -3.59); force (0.14, -0.13, 0.29)
H29: at (2.89, -0.27, -3.60); force (1.86, -1.33, -1.67)
H30: at (2.54, 1.14, -2.68); force (-1.20, -2.05, -0.82)
H31: at (0.49, -1.93, 0.33); force (0.93, 2.11, -0.28)
H32: at (1.90, -1.01, 1.08); force (-1.71, 0.64, -1.35)
H33: at (0.24, 0.64, 1.88); force (0.46, 1.57, 0.82)
H34: at (-0.24, -0.97, 2.48); force (0.29, 0.75, -1.13)